# Reaction thermochemistry (computed, isolated molecules, 298.15 K, ±3 kJ/mol)

| reaction | heat of reaction (kJ/mol) | Gibbs energy of reaction (kJ/mol) |
| --- | --- | --- |
| CSN1CC(N(C)C)CC1=O + chlorine, ClCl -> CSN1CC(N(C)CCl)CC1=O + hydrogen chloride, Cl | -141 | -138 |
| CSN1CC(N(C)C)CC1=O + chlorine, ClCl -> CSN1CC(Cl)(N(C)C)CC1=O + hydrogen chloride, Cl | -149 | -146 |
| C=COC(=O)COC(F)(F)F + water, O -> O=C(COC(F)(F)F)OCCO | -40 | 8 |
| C=COC(=O)COC(F)(F)F + hydrogen bromide, Br -> CC(Br)OC(=O)COC(F)(F)F | -78 | -30 |